Calculated geometry (gas phase, Å, at the energy minimum):

37
C15H17N3O2
H -2.2266 -1.0127 3.5454
C 0.0936 -2.1044 0.8940
H -2.4846 -0.9922 -0.1734
N 0.9017 3.9680 -3.6728
H -1.4066 0.7661 2.0874
O 2.9257 3.6721 -4.5220
H -2.4562 -2.9334 1.2159
C 3.3103 1.1759 -1.9018
H 4.7113 1.8028 -3.4196
C 3.7278 1.9157 -2.9915
O 2.6126 0.0106 0.5587
H -2.4352 -3.2832 2.9304
N 1.6435 4.3869 -4.5772
H 0.0231 -2.6738 2.9696
C -1.9809 -2.6564 2.1618
H -0.3105 -3.9923 1.8610
H 3.9770 0.4633 -1.4378
C 2.0228 1.3120 -1.3364
C 1.7185 0.4532 -0.1454
H -3.9683 0.1902 2.2350
C 1.1178 2.2283 -1.8478
H 0.6462 -0.4002 2.0359
H -0.4458 -2.3326 -0.0306
C -0.0301 -0.6160 1.2064
H 0.1428 2.3926 -1.4124
C -1.4376 -0.2119 1.6036
H -2.8339 0.7296 0.0806
C -0.4870 -2.9307 2.0362
H -4.3043 -1.3915 1.4993
H -0.2655 0.4371 -0.6159
C 2.8018 2.8257 -3.4991
H 1.1454 -2.3344 0.7257
C -3.5258 -0.6662 1.7293
N 0.4058 0.2218 0.1003
C 1.5428 2.9786 -2.9413
C -2.2731 -1.1886 2.4710
C -2.5984 -0.2100 0.5775
SMILES: O=C(N[C@@H]1CCC[C@@H]2CC[C@@H]21)c1ccc2onnc2c1

37
C15H17N3O2
C 1.1578 1.5122 -0.2768
H 2.6735 0.9544 1.1945
H 2.9903 0.1801 -0.3733
H 0.8808 -3.3804 1.6134
O -2.1227 -6.2133 -0.3530
C -0.0049 -3.6004 1.0352
H 1.5759 3.1361 1.0297
C -0.1757 1.2434 0.3764
H 3.2442 2.4641 -1.4368
H 0.7350 3.7763 -1.8232
C -0.2378 -1.1377 0.9386
H -1.4116 4.3420 -0.6822
C 1.6173 2.9493 -0.0501
C -0.6804 3.7149 -0.1707
C 0.7279 3.9516 -0.7438
C -1.9273 -2.6887 -0.1433
C -0.3646 -4.9089 0.7764
H -0.6789 4.0296 0.8765
H -0.0927 1.3961 1.4536
C 3.0497 2.4661 -0.3638
N -0.6861 -0.1044 0.1822
H -2.5563 -1.8737 -0.4707
C -1.5345 -5.0829 0.0389
H -1.1383 -0.3111 -0.6913
H -1.2957 1.9791 -1.2929
H -2.1272 2.1619 0.2450
H 1.0279 4.9868 -0.5743
C -1.1542 2.2529 -0.2406
H 1.0460 1.3628 -1.3589
N -3.3232 -5.7801 -1.0811
H 0.2201 -5.7452 1.1259
H 3.8787 2.9391 0.1572
C 2.5781 1.0595 0.1151
N -3.3776 -4.5391 -1.0797
O 0.5367 -0.9870 1.8700
C -0.7597 -2.4971 0.5779
C -2.2906 -4.0083 -0.4003
SMILES: O=C(N[C@@H]1CCC[C@@H]2CC[C@H]21)c1ccc2onnc2c1

37
C15H17N3O2
C -1.7645 -1.0374 -4.1023
O -0.7046 -2.1531 0.3509
H 1.0792 2.1310 0.1538
C -1.3314 -3.3738 -3.5944
C -0.9757 0.8607 1.8820
H -0.0037 0.5783 -1.0405
H 0.6088 -0.5097 1.5656
C -1.7263 -2.3701 -4.4777
N -0.1601 -0.0485 -0.2722
C 2.7116 0.9929 2.5339
H 3.6386 1.2898 3.0189
H -0.0827 0.2366 3.7271
H 2.1390 3.0305 2.1590
H 2.3151 0.1124 3.0384
N -2.2194 -0.3270 -5.2037
N -2.4371 -1.0963 -6.1548
C 1.3103 1.4350 0.9653
C -0.6134 -1.3002 -0.5189
H -1.7472 0.0906 1.8661
H 2.8233 -0.1993 0.5991
H -0.6855 -3.6754 -1.5754
H -1.3939 1.7649 1.4277
H -1.3107 -4.4130 -3.8829
C -1.4037 -0.6136 -2.8256
H 3.4621 1.4578 0.5290
H 0.9077 2.4163 4.3347
C 0.4987 2.2840 3.3306
C -1.0008 -1.5971 -1.9370
H -0.0216 3.2128 3.0795
H -1.4784 0.4291 -2.5533
C 0.2169 0.3788 1.0651
O -2.1311 -2.4727 -5.7442
C 1.6301 2.0817 2.3382
C -0.9815 -2.9557 -2.3249
C -0.5195 1.1475 3.3084
C 2.7233 0.8093 0.9968
H -1.3719 1.4028 3.9379
SMILES: O=C(N[C@@H]1CCC[C@H]2CC[C@H]21)c1ccc2onnc2c1

38
C13H22O2S
H -1.0339 1.4775 -1.2638
C -0.8000 1.8915 1.9923
H -1.5022 2.2709 2.7353
C 2.7566 -1.0768 -0.9725
C -0.4974 2.9726 0.9659
C -1.4241 -2.2248 0.6572
H 0.5717 3.2085 -0.8862
C -0.1131 1.1808 -0.7560
H -0.0732 3.8557 1.4435
H 0.5751 0.8276 -1.5262
C -0.4294 0.0782 0.2601
S 1.6508 -2.4236 -0.6888
H -0.6619 -2.3823 1.4155
H 3.7190 -1.4257 -0.6038
H 0.1192 1.6341 2.5246
H -0.3479 -2.8076 -1.7230
C 1.7973 2.2215 0.4599
C -2.1776 -0.9268 -1.3114
H 3.8492 1.8915 1.3697
C 0.4647 2.4497 -0.1079
H -2.3380 0.8854 0.8826
C 0.0663 -1.8784 -1.3274
H 2.8144 -0.8808 -2.0397
C -0.9732 -1.2146 -0.4043
H 2.4411 -0.1988 -0.4167
H -2.9634 -0.4085 -0.7634
O 1.5773 -2.6368 0.7290
H -1.5561 -0.1129 2.0979
O 2.0692 -3.4960 -1.5473
H -2.3422 -1.8887 1.1366
H 0.3078 -1.2521 -2.1882
H 0.4982 -0.1963 0.7754
H -1.6340 -3.1865 0.1869
C -1.3710 0.6393 1.3330
C 2.8874 2.0460 0.9465
H -1.4228 3.2779 0.4698
H -1.9088 -0.3246 -2.1790
H -2.5955 -1.8660 -1.6762
SMILES: C#C[C@@H]1CCC[C@@H](C(C)(C)CS(C)(=O)=O)C1

20
C7H6N4O2S
N -1.7025 0.9834 1.5998
N 0.2411 -0.1315 2.1757
O 1.7121 -2.3950 -0.0528
H -0.6836 0.4110 -3.4953
H -2.7362 1.5650 -2.7505
H 2.1054 -2.2250 2.5561
H 0.9162 -0.5015 -1.8567
C 0.0196 0.0039 -1.5306
N -0.9173 0.5393 2.5054
H -3.2111 1.8305 -0.3171
C -2.3252 1.3280 -0.6758
C -0.8767 0.5152 -2.4376
H 2.9196 -0.7589 2.6030
C -2.0508 1.1755 -2.0117
C -1.4152 0.8123 0.2671
C 0.5449 -0.3084 0.9226
N 2.6862 -1.5714 2.0495
O 2.9499 -0.2382 -0.0007
C -0.2527 0.1514 -0.1546
S 2.0764 -1.1857 0.6043
SMILES: NS(=O)(=O)c1nnnc2ccccc12